Geometry, computed (gas phase, Å, at the energy minimum):

39
C11H18N4O6
H -1.83 1.77 -0.19
C 0.59 2.30 -0.44
O -2.18 -0.81 1.65
H 0.56 -4.27 1.66
H 1.33 -0.74 2.98
H 2.54 0.77 -1.67
H -3.17 0.92 1.30
C 0.84 -0.07 0.38
H -1.33 -3.03 2.55
C -1.22 -3.00 1.47
O 1.02 -2.35 1.10
O 1.09 3.03 -3.85
N -1.38 0.99 0.26
N -0.63 1.71 -2.54
H 0.18 1.62 1.52
H -0.20 -1.24 3.30
C 0.93 -0.54 -1.06
C 0.73 1.82 -1.87
C -2.13 0.60 1.43
O -0.85 0.75 -3.25
H -2.03 -3.57 1.03
H -0.02 3.20 -0.41
C 1.52 0.53 -1.98
H 1.54 0.20 -3.01
C 0.15 -3.48 1.03
C 0.27 -1.14 1.32
H -1.33 -1.52 -0.08
H 0.13 -3.84 -0.00
N 1.46 2.87 -2.71
H -0.06 -0.81 -1.44
C -1.19 -1.56 1.00
O -1.42 2.62 -2.32
H 1.55 -1.43 -1.11
H -1.72 1.05 2.34
H 1.60 2.56 -0.12
O 2.41 3.42 -2.17
N 0.36 -0.67 2.68
C 0.04 1.24 0.50
H 1.86 0.14 0.74

Structure: N[C@@]12OCC[C@H]1OCN[C@@H]1CC([N+](=O)[O-])([N+](=O)[O-])CC[C@@H]12

30
C9H14F3NOS2
O -0.20 2.42 0.57
N 1.58 1.06 -0.93
H -0.23 -2.97 2.15
C -0.32 -2.03 0.21
H 0.82 0.86 1.48
C 0.29 3.24 1.50
C -0.90 -0.89 -2.57
H -0.13 -3.04 -0.14
C 0.34 0.41 -0.55
H 1.61 -1.28 -0.30
H 1.03 -1.78 1.87
C -0.02 -2.00 1.71
C -1.31 0.46 1.46
H 1.86 0.77 -1.86
H -0.94 -0.74 -3.65
H 0.47 -2.54 -2.26
C -0.03 0.99 0.82
F -0.03 4.48 1.18
F -0.19 2.98 2.73
H 1.44 2.06 -0.98
C 0.43 -1.46 -2.11
S -1.06 0.73 -1.75
H -1.74 -1.52 -2.28
H -2.02 0.16 0.69
H 1.24 -1.02 -2.69
H -1.77 1.26 2.03
H -1.38 -1.84 0.03
F 1.62 3.17 1.60
S -1.04 -0.84 2.67
C 0.58 -1.11 -0.62

Structure: N[C@@]12SCC[C@@H]1CCSC[C@@H]2OC(F)(F)F

30
C9H14F3NOS2
C 0.03 0.22 1.15
C -1.31 -0.26 -1.67
H 1.72 2.08 0.65
H -1.92 1.58 -2.65
H -1.48 -0.77 -2.61
S -1.05 2.15 -0.48
C 0.18 -0.00 -1.44
F -0.52 0.15 3.90
O 0.29 1.25 2.13
F -0.14 2.27 3.98
H 1.33 -3.30 -1.10
C -0.53 1.29 3.19
H -1.01 -0.07 1.21
H 1.93 -0.84 1.09
C -1.98 1.12 -1.67
H 1.29 -1.42 -2.57
H -3.02 1.07 -1.36
S 0.19 -2.53 0.85
C 1.10 -1.22 -1.51
C 0.92 -0.99 1.45
N 1.62 1.47 -0.15
F -1.80 1.50 2.85
H -1.71 -0.88 -0.87
H 1.78 2.03 -0.98
H 2.06 -0.96 -1.08
C 0.30 0.90 -0.20
H 0.51 0.66 -2.25
H 0.96 -1.13 2.53
H -0.33 -2.83 -1.43
C 0.58 -2.53 -0.93

Structure: N[C@@]12SCC[C@@H]1CCSC[C@H]2OC(F)(F)F

30
C9H14F3NOS2
C -1.15 -1.88 1.08
H -2.37 -0.11 -1.15
C -1.35 -0.97 2.28
C 0.74 -1.20 -2.29
N -1.58 0.53 -1.19
H 0.59 1.57 -2.20
C -0.24 -1.12 0.11
S -1.72 0.65 1.55
H -1.99 1.46 -1.17
H 0.11 -0.55 -2.90
H 0.74 -1.06 0.58
H 1.18 -1.95 -2.95
H -0.45 -0.90 2.89
F 2.40 1.83 2.74
H 1.99 2.11 -1.27
C -0.76 0.33 -0.00
C 1.22 1.33 -1.35
H -2.11 -2.08 0.61
H -0.07 2.36 0.01
C -0.09 -1.88 -1.20
C 1.67 2.23 1.71
H -2.19 -1.26 2.91
C 0.38 1.36 -0.07
H -1.07 -2.11 -1.61
F 0.69 3.01 2.17
F 2.43 3.01 0.93
H -0.70 -2.83 1.37
H 0.38 -2.84 -0.95
S 2.12 -0.19 -1.70
O 1.22 1.14 1.07

Structure: N[C@@]12SCC[C@H]1CCSC[C@@H]2OC(F)(F)F